Bonds broken and formed (computed, gas phase, 298.15 K, bond dissociation enthalpies in kJ/mol, ±3 kJ/mol)

O=C(Nc1cccc2cccnc12)c1cccnc1 + ammonia, N -> 3-carbamoylpyridine, NC(=O)c1cccnc1 + Nc1cccc2cccnc12
Broken: C-N in O=C(Nc1cccc2cccnc12)c1cccnc1 354.8, N-H in ammonia, N 448.6
Formed: C-N in 3-carbamoylpyridine, NC(=O)c1cccnc1 413.3, N-H in Nc1cccc2cccnc12 376.3
ΔH = 803.4 - 789.6 = 13.8 kJ/mol

O=C(Nc1cccc2nccnc12)c1ccccc1 + chlorine, ClCl -> hydrogen chloride, Cl + O=C(Nc1cccc2nc(Cl)cnc12)c1ccccc1
Broken: H-C in O=C(Nc1cccc2nccnc12)c1ccccc1 446.4, Cl-Cl in chlorine, ClCl 242.0
Formed: H-Cl in hydrogen chloride, Cl 431.1, C-Cl in O=C(Nc1cccc2nc(Cl)cnc12)c1ccccc1 384.8
ΔH = 688.4 - 815.9 = -127.5 kJ/mol